**Proton affinities of C=CCOC(=O)OCSC (calculated, gas phase, 298.15 K, ±0.02 eV)**

ion formed: atom | proton affinity (eV)
C=CCOC(=[OH+])OCSC: O | 8.820
C=CCOC(=O)OC[SH+]C: S | 8.401
C=CCOC(=O)[OH+]CSC: O | 7.971
C=CC[OH+]C(=O)OCSC: O | 7.922